Isomers (computed, gas phase, 298.15 K, ±1 kJ/mol)

C10H11FO2

isomer	enthalpy above the lowest of these (kJ/mol)
C=C(CO/C=C\CF)c1ccco1	4
C=C(CO/C=C/CF)c1ccco1	0

C12H14N4O2S2

isomer	enthalpy above the lowest of these (kJ/mol)
CSc1cc(S)c(CNO)c(/C(C#N)=C\N)c1/C=N/O	2
CSc1cc(S)c(CNO)c(/C(C#N)=C/N)c1/C=N\O	0
CSc1cc(S)c(CNO)c(/C(C#N)=C/N)c1/C=N/O	4
CSc1cc(S)c(CNO)c(/C(C#N)=C\N)c1/C=N\O	6

C11H21NO

isomer	enthalpy above the lowest of these (kJ/mol)
CC[C@H]1CC[C@@H]2CCOC[C@@H]2CN1	4
CC[C@H]1CC[C@H]2CCOC[C@H]2CN1	13
CC[C@H]1CC[C@@H]2CCOC[C@H]2CN1	0
CC[C@H]1CC[C@H]2CCOC[C@@H]2CN1	3